Calculated positions (Å) and forces (kJ/mol/Å, ±0.9), distorted molecules. Atoms in the order of the SMILES, hydrogens last

NC(=O)[C@H]1CC[C@@H](CF)CC1

Energy above the relaxed shape: 136.1 kJ/mol

atom x y z Fx Fy Fz
N1 1.447 2.229 -1.651 -0.4 -4.0 4.3
C2 1.631 1.045 -1.000 0.4 4.1 -3.9
O3 2.191 0.108 -1.539 -0.8 -1.7 2.0
C4 1.091 0.995 0.425 -2.1 1.7 0.3
C5 -0.393 1.382 0.500 4.8 -2.2 0.1
C6 -1.275 0.329 -0.158 -0.2 9.0 -5.4
C7 -1.079 -1.032 0.501 -105.3 34.0 18.0
C8 -1.930 -2.092 -0.153 -162.9 63.1 29.4
F9 -3.683 -1.667 -0.022 429.0 -103.9 -32.9
C10 0.390 -1.447 0.444 3.1 -33.4 -18.1
C11 1.306 -0.384 1.046 -8.7 9.2 3.8
H12 1.123 3.046 -1.171 -0.1 0.1 0.0
H13 1.892 2.337 -2.543 0.6 1.1 -1.9
H14 1.671 1.731 0.991 0.4 -1.3 0.4
H15 -0.666 1.472 1.554 -0.5 0.8 0.4
H16 -0.570 2.359 0.048 -0.5 -1.2 -0.3
H17 -1.021 0.249 -1.222 -0.4 0.3 1.9
H18 -2.322 0.624 -0.102 1.1 -6.5 0.9
H19 -1.386 -0.955 1.551 5.0 0.6 -3.2
H20 -1.795 -3.062 0.327 -83.4 13.8 9.5
H21 -1.694 -2.180 -1.214 -82.1 19.7 -3.8
H22 0.531 -2.391 0.974 2.1 0.2 0.6
H23 0.680 -1.611 -0.595 2.3 0.3 0.6
H24 1.109 -0.303 2.118 -0.4 -0.2 -0.2
H25 2.345 -0.685 0.923 -1.1 -3.5 -2.4

Bond to hydrogen, length, relaxed length, force on H away from its neighbour:
N1–H12 1.001 1.001 0.1
N1–H13 1.003 1.003 2.1
C4–H14 1.095 1.095 -0.5
C5–H15 1.092 1.092 0.6
C5–H16 1.091 1.091 -0.9
C6–H17 1.097 1.097 -2.0
C6–H18 1.089 1.089 -2.8
C7–H19 1.097 1.097 -4.4
C8–H20 1.091 1.091 -18.4
C8–H21 1.090 1.090 -15.7
C10–H22 1.092 1.092 0.4
C10–H23 1.091 1.091 0.0
C11–H24 1.093 1.093 -0.1
C11–H25 1.089 1.089 0.2

CC(=O)C/C=C\[C@@H]1C[C@@H]1c1ccc([N+](=O)[O-])cc1

Energy above the relaxed shape: 138.8 kJ/mol

atom x y z Fx Fy Fz
C1 2.081 1.737 1.536 1.5 -2.9 -1.4
C2 1.141 1.802 0.360 3.2 -1.1 1.8
O3 0.067 2.354 0.427 -4.3 1.2 0.1
C4 1.633 1.154 -0.925 0.0 2.6 -1.1
C5 0.644 1.240 -2.039 -0.9 0.2 -1.5
C6 0.156 0.198 -2.717 0.4 -0.9 2.3
C7 0.523 -1.226 -2.491 0.2 3.5 -0.8
C8 -0.539 -2.279 -2.487 -2.1 1.2 1.6
C9 0.165 -1.959 -1.196 10.2 -6.9 7.5
C10 -0.497 -1.273 -0.064 51.6 -51.3 -65.2
C11 0.091 -1.362 1.202 3.0 -0.2 5.2
C12 -0.448 -0.704 2.298 52.0 -16.6 71.5
C13 -1.598 0.045 2.114 314.1 -117.1 369.2
N14 -2.164 0.767 3.256 -42.8 21.3 -31.6
O15 -3.228 1.345 3.094 8.5 -6.3 -2.1
O16 -1.536 0.747 4.306 4.2 -8.2 -15.6
C17 -2.044 0.023 0.902 -975.2 653.4 -80.0
C18 -1.665 -0.518 -0.203 291.9 -284.1 -327.2
H19 2.381 0.707 1.725 -0.3 1.3 -0.4
H20 2.986 2.303 1.310 0.5 0.8 -0.3
H21 1.601 2.152 2.416 -1.0 0.4 1.0
H22 1.905 0.121 -0.707 0.9 -2.5 0.4
H23 2.564 1.661 -1.200 0.2 -0.3 0.3
H24 0.293 2.232 -2.290 0.3 -0.4 0.3
H25 -0.560 0.393 -3.508 -0.9 0.0 -0.9
H26 1.476 -1.526 -2.908 0.8 -0.9 0.2
H27 -0.332 -3.235 -2.944 0.1 -0.4 -0.4
H28 -1.561 -1.941 -2.584 -0.9 -0.2 -1.1
H29 0.905 -2.683 -0.883 1.5 -1.0 -2.1
H30 0.987 -1.955 1.329 -0.1 -0.1 -0.7
H31 0.004 -0.760 3.275 12.0 -7.9 1.7
H32 -3.111 0.744 0.780 289.0 -194.9 42.0
H33 -2.141 -0.425 -1.168 -17.6 18.5 27.1

Bond to hydrogen, length, relaxed length, force on H away from its neighbour:
C1–H19 1.089 1.089 -1.4
C1–H20 1.091 1.091 0.9
C1–H21 1.085 1.085 1.4
C4–H22 1.090 1.090 2.7
C4–H23 1.095 1.095 0.0
C5–H24 1.082 1.082 -0.5
C6–H25 1.085 1.085 1.3
C7–H26 1.083 1.083 0.9
C8–H27 1.080 1.080 0.5
C8–H28 1.081 1.081 0.9
C9–H29 1.082 1.082 1.1
C11–H30 1.082 1.082 -0.1
C12–H31 1.078 1.078 7.0
C17–H32 1.294 1.079 -351.0
C18–H33 1.080 1.080 -14.9

N/C=[O+]\[O-]

Energy above the relaxed shape: 203.0 kJ/mol

atom x y z Fx Fy Fz
N1 0.540 -0.470 0.431 -157.7 106.3 -85.8
C2 0.200 0.349 -0.528 -235.8 192.8 -171.2
O3 -1.371 0.850 -0.641 665.7 -265.3 118.0
O4 -1.799 0.153 0.426 -235.0 -37.3 130.3
H5 1.472 -0.812 0.552 9.8 -1.1 -1.8
H6 -0.293 -0.686 0.999 -35.4 -0.3 13.3
H7 0.890 0.730 -1.266 -11.6 5.0 -2.8

Bond to hydrogen, length, relaxed length, force on H away from its neighbour:
N1–H5 1.000 1.000 9.3
N1–H6 1.031 1.031 36.0
C2–H7 1.080 1.080 -3.7

C[S@@](=O)/C=C/[C@H](O)Cl

Energy above the relaxed shape: 10.8 kJ/mol

atom x y z Fx Fy Fz
C1 -2.670 -0.165 -0.247 54.2 5.6 56.7
S2 -1.445 0.552 -1.313 -39.3 99.2 -87.1
O3 -1.408 2.010 -1.005 10.3 -50.6 3.5
C4 -0.055 -0.216 -0.611 39.1 -103.9 13.4
C5 0.878 0.520 -0.027 4.6 113.1 -10.5
C6 2.142 -0.004 0.528 -55.3 -14.3 70.8
O7 2.160 -1.359 0.401 142.8 -121.4 40.2
Cl8 2.182 0.442 2.321 6.8 7.7 -29.3
H9 -2.599 -1.240 -0.327 -18.5 -25.6 -2.4
H10 -3.621 0.219 -0.572 -34.3 1.8 -4.3
H11 -2.415 0.163 0.764 -23.8 -5.2 -6.3
H12 0.027 -1.299 -0.779 -1.8 53.1 19.1
H13 0.728 1.606 0.022 1.4 -40.9 5.2
H14 3.020 0.462 0.125 35.1 37.9 -16.0
H15 3.017 -1.698 0.769 -121.6 43.6 -53.0

Bond to hydrogen, length, relaxed length, force on H away from its neighbour:
C1–H9 1.080 1.088 24.4
C1–H10 1.076 1.086 32.3
C1–H11 1.093 1.088 -12.9
C4–H12 1.099 1.082 -55.4
C5–H13 1.097 1.083 -40.4
C6–H14 1.073 1.089 51.2
O7–H15 0.992 0.960 -139.6

BrN1CC1

Energy above the relaxed shape: 36.8 kJ/mol

atom x y z Fx Fy Fz
Br1 0.084 0.805 -2.189 0.0 0.7 1.9
N2 0.373 0.866 -0.314 -5.8 4.2 -4.5
C3 0.632 -0.474 0.247 -416.9 -17.3 -466.6
C4 -0.689 0.160 0.430 -2.1 0.0 -7.1
H5 0.703 -1.297 -0.449 -7.4 2.4 -4.3
H6 1.268 -0.467 0.953 430.8 8.7 479.9
H7 -0.939 0.637 1.367 1.0 -0.2 0.2
H8 -1.517 -0.230 -0.142 0.4 1.4 0.6

Bond to hydrogen, length, relaxed length, force on H away from its neighbour:
C3–H5 1.080 1.080 0.5
C3–H6 0.950 1.081 644.9
C4–H7 1.081 1.081 -0.1
C4–H8 1.079 1.079 -1.1

CC(=O)C(=O)/C=C\[C@@H](O)CN

Energy above the relaxed shape: 61.5 kJ/mol

atom x y z Fx Fy Fz
C1 1.842 0.969 3.238 -2.4 2.6 -1.6
C2 1.952 -0.138 2.234 4.5 -9.3 -2.6
O3 2.747 -1.047 2.312 0.2 2.5 2.6
C4 0.957 -0.088 1.062 -21.3 3.0 -39.3
O5 0.067 0.746 1.092 0.5 2.3 4.7
C6 1.163 -1.068 -0.010 -47.9 -94.2 -268.0
C7 0.590 -1.089 -1.298 -163.8 654.5 775.3
C8 -0.440 0.006 -1.668 72.6 -134.2 -50.8
O9 -0.381 0.048 -3.080 -30.2 26.1 -23.4
C10 -1.851 -0.379 -1.226 6.6 -6.4 1.6
N11 -2.784 0.551 -1.862 1.6 2.7 -0.4
H12 1.936 1.933 2.739 -0.1 -1.1 0.6
H13 2.614 0.850 3.991 -0.6 -1.2 -0.6
H14 0.854 0.952 3.695 1.1 0.1 -0.3
H15 1.887 -1.844 0.190 9.5 2.2 21.5
H16 0.807 -1.747 -1.955 144.5 -429.8 -423.7
H17 -0.207 0.988 -1.243 23.7 -20.2 9.0
H18 -1.227 0.431 -3.348 3.4 1.0 -6.1
H19 -1.899 -0.387 -0.136 0.1 -1.3 0.0
H20 -2.066 -1.382 -1.596 -1.4 0.8 0.3
H21 -3.722 0.178 -1.868 0.6 0.6 0.6
H22 -2.812 1.425 -1.354 -1.0 -0.7 0.2

Bond to hydrogen, length, relaxed length, force on H away from its neighbour:
C1–H12 1.090 1.090 -1.3
C1–H13 1.085 1.085 -0.7
C1–H14 1.089 1.089 -1.1
C6–H15 1.080 1.080 8.8
C7–H16 0.955 1.085 620.6
C8–H17 1.095 1.095 -9.6
O9–H18 0.967 0.967 -0.9
C10–H19 1.091 1.091 0.0
C10–H20 1.090 1.090 -0.6
N11–H21 1.009 1.009 -0.8
N11–H22 1.011 1.011 -0.5